**Deprotonation enthalpies, computed (isolated molecules, 298.15 K, machine-learned potential, ±0.4 kcal/mol)**

**Cc1ccc(C2CC2)[nH]1**

ion formed: atom; deprotonation enthalpy (kcal/mol)
- Cc1ccc(C2CC2)[n-]1: N; 356.6

**Cc1ccc(N)[nH]1**

- Cc1ccc(N)[n-]1: N; 357.9
- Cc1ccc([NH-])[nH]1: N; 371.3

**Cc1ccc(O)[nH]1**

- Cc1ccc([O-])[nH]1: O; 350.0
- Cc1ccc(O)[n-]1: N; 352.7

**Cc1ccc(S(C)(=O)=O)[nH]1**

- Cc1ccc(S(C)(=O)=O)[n-]1: N; 339.2
- [CH2-]S(=O)(=O)c1ccc(C)[nH]1: C; 365.0

**Cc1ccc(S)[nH]1**

- Cc1ccc([S-])[nH]1: S; 341.9
- Cc1ccc(S)[n-]1: N; 351.7

**Clc1ccc(Br)[nH]1**

- Clc1ccc(Br)[n-]1: N; 335.9

**Clc1ccc(Cc2ccccc2)[nH]1**

- Clc1ccc(Cc2ccccc2)[n-]1: N; 343.8

**Clc1ccc(Cl)[nH]1**

- Clc1ccc(Cl)[n-]1: N; 336.7